# Bond dissociation enthalpies (computed, gas phase, 298.15 K, ±2 kJ/mol)

## C=CC(C=O)COC

{"bond": "C-C", "radicals_formed": "C=C[CH]C=O + [CH2]OC", "bond_dissociation_enthalpy_kj_per_mol": 274}
{"bond": "C-C", "radicals_formed": "C=C[CH]COC + [CH]=O (formyl radical)", "bond_dissociation_enthalpy_kj_per_mol": 286}
{"bond": "C-H", "radicals_formed": "C=C[C](C=O)COC + [H] (hydrogen atom)", "bond_dissociation_enthalpy_kj_per_mol": 333}
{"bond": "C-O", "radicals_formed": "C=CC(C=O)C[O] + [CH3] (methyl radical)", "bond_dissociation_enthalpy_kj_per_mol": 353}
{"bond": "C-O", "radicals_formed": "[CH2]C(C=C)C=O + C[O] (methoxy radical)", "bond_dissociation_enthalpy_kj_per_mol": 358}
{"bond": "C-H", "radicals_formed": "C=CC([C]=O)COC + [H] (hydrogen atom)", "bond_dissociation_enthalpy_kj_per_mol": 375}
{"bond": "C-C", "radicals_formed": "[CH]=C (vinyl radical) + COC[CH]C=O", "bond_dissociation_enthalpy_kj_per_mol": 379}
{"bond": "C-H", "radicals_formed": "C=CC([CH]OC)C=O + [H] (hydrogen atom)", "bond_dissociation_enthalpy_kj_per_mol": 398}
{"bond": "C-H", "radicals_formed": "[CH2]OCC(C=C)C=O + [H] (hydrogen atom)", "bond_dissociation_enthalpy_kj_per_mol": 403}
{"bond": "C-H", "radicals_formed": "C=[C]C(C=O)COC + [H] (hydrogen atom)", "bond_dissociation_enthalpy_kj_per_mol": 456}
{"bond": "C-H", "radicals_formed": "[CH]=CC(C=O)COC + [H] (hydrogen atom)", "bond_dissociation_enthalpy_kj_per_mol": 466}

## C=CN1CC(NC(C)=O)CC1=O

{"bond": "C-C", "radicals_formed": "C=CN1CC(N[C]=O)CC1=O + [CH3] (methyl radical)", "bond_dissociation_enthalpy_kj_per_mol": 374}
{"bond": "C-H", "radicals_formed": "C=CN1C[C](NC(C)=O)CC1=O + [H] (hydrogen atom)", "bond_dissociation_enthalpy_kj_per_mol": 391}
{"bond": "C-H", "radicals_formed": "C=CN1[CH]C(NC(C)=O)CC1=O + [H] (hydrogen atom)", "bond_dissociation_enthalpy_kj_per_mol": 395}
{"bond": "C-N", "radicals_formed": "C=CN1C[CH]CC1=O + CC([NH])=O", "bond_dissociation_enthalpy_kj_per_mol": 395}
{"bond": "C-H", "radicals_formed": "C=CN1CC(NC(C)=O)[CH]C1=O + [H] (hydrogen atom)", "bond_dissociation_enthalpy_kj_per_mol": 401}
{"bond": "C-N", "radicals_formed": "C=CN1CC([NH])CC1=O + C[C]=O (acetyl radical)", "bond_dissociation_enthalpy_kj_per_mol": 406}
{"bond": "C-H", "radicals_formed": "[CH2]C(=O)NC1CC(=O)N(C=C)C1 + [H] (hydrogen atom)", "bond_dissociation_enthalpy_kj_per_mol": 412}
{"bond": "N-H", "radicals_formed": "C=CN1CC([N]C(C)=O)CC1=O + [H] (hydrogen atom)", "bond_dissociation_enthalpy_kj_per_mol": 452}
{"bond": "C-N", "radicals_formed": "[CH]=C (vinyl radical) + CC(=O)NC1C[N]C(=O)C1", "bond_dissociation_enthalpy_kj_per_mol": 465}
{"bond": "C-H", "radicals_formed": "C=[C]N1CC(NC(C)=O)CC1=O + [H] (hydrogen atom)", "bond_dissociation_enthalpy_kj_per_mol": 469}
{"bond": "C-H", "radicals_formed": "[CH]=CN1CC(NC(C)=O)CC1=O + [H] (hydrogen atom)", "bond_dissociation_enthalpy_kj_per_mol": 473}

## FC(F)c1cccnc1S

{"bond": "C-S", "radicals_formed": "FC(F)c1[c]nccc1 + [SH] (sulfanyl radical)", "bond_dissociation_enthalpy_kj_per_mol": 353}
{"bond": "S-H", "radicals_formed": "FC(F)c1cccnc1[S] + [H] (hydrogen atom)", "bond_dissociation_enthalpy_kj_per_mol": 362}
{"bond": "C-H", "radicals_formed": "F[C](F)c1cccnc1S + [H] (hydrogen atom)", "bond_dissociation_enthalpy_kj_per_mol": 397}
{"bond": "C-C", "radicals_formed": "F[CH]F + Sc1[c]cccn1", "bond_dissociation_enthalpy_kj_per_mol": 441}
{"bond": "C-F", "radicals_formed": "[F] (fluorine atom) + F[CH]c1cccnc1S", "bond_dissociation_enthalpy_kj_per_mol": 445}
{"bond": "C-H", "radicals_formed": "FC(F)c1cc[c]nc1S + [H] (hydrogen atom)", "bond_dissociation_enthalpy_kj_per_mol": 453}
{"bond": "C-H", "radicals_formed": "FC(F)c1[c]ccnc1S + [H] (hydrogen atom)", "bond_dissociation_enthalpy_kj_per_mol": 476}
{"bond": "C-H", "radicals_formed": "FC(F)c1c[c]cnc1S + [H] (hydrogen atom)", "bond_dissociation_enthalpy_kj_per_mol": 479}

## Cc1ccc2ccc(S(C)(=O)=O)nc2c1

{"bond": "C-S", "radicals_formed": "Cc1ccc2ccc([S](=O)=O)nc2c1 + [CH3] (methyl radical)", "bond_dissociation_enthalpy_kj_per_mol": 304}
{"bond": "C-S", "radicals_formed": "Cc1ccc2cc[c]nc2c1 + C[S](=O)=O", "bond_dissociation_enthalpy_kj_per_mol": 317}
{"bond": "C-H", "radicals_formed": "[CH2]c1ccc2ccc(S(C)(=O)=O)nc2c1 + [H] (hydrogen atom)", "bond_dissociation_enthalpy_kj_per_mol": 374}
{"bond": "C-C", "radicals_formed": "[CH3] (methyl radical) + CS(=O)(=O)c1ccc2cc[c]cc2n1", "bond_dissociation_enthalpy_kj_per_mol": 437}
{"bond": "C-H", "radicals_formed": "[CH2]S(=O)(=O)c1ccc2ccc(C)cc2n1 + [H] (hydrogen atom)", "bond_dissociation_enthalpy_kj_per_mol": 438}
{"bond": "C-H", "radicals_formed": "Cc1ccc2[c]cc(S(C)(=O)=O)nc2c1 + [H] (hydrogen atom)", "bond_dissociation_enthalpy_kj_per_mol": 472}
{"bond": "C-H", "radicals_formed": "Cc1[c]cc2ccc(S(C)(=O)=O)nc2c1 + [H] (hydrogen atom)", "bond_dissociation_enthalpy_kj_per_mol": 473}
{"bond": "C-H", "radicals_formed": "Cc1c[c]c2ccc(S(C)(=O)=O)nc2c1 + [H] (hydrogen atom)", "bond_dissociation_enthalpy_kj_per_mol": 473}
{"bond": "C-H", "radicals_formed": "Cc1[c]c2nc(S(C)(=O)=O)ccc2cc1 + [H] (hydrogen atom)", "bond_dissociation_enthalpy_kj_per_mol": 482}
{"bond": "C-H", "radicals_formed": "Cc1ccc2c[c]c(S(C)(=O)=O)nc2c1 + [H] (hydrogen atom)", "bond_dissociation_enthalpy_kj_per_mol": 485}

## CC(C)c1ccc2cc(C(N)=O)oc2c1

{"bond": "C-C", "radicals_formed": "[CH3] (methyl radical) + C[CH]c1ccc2cc(C(N)=O)oc2c1", "bond_dissociation_enthalpy_kj_per_mol": 315}
{"bond": "C-H", "radicals_formed": "C[C](C)c1ccc2cc(C(N)=O)oc2c1 + [H] (hydrogen atom)", "bond_dissociation_enthalpy_kj_per_mol": 359}
{"bond": "C-N", "radicals_formed": "CC(C)c1ccc2cc([C]=O)oc2c1 + [NH2] (amino radical)", "bond_dissociation_enthalpy_kj_per_mol": 423}
{"bond": "C-C", "radicals_formed": "C[CH]C (isopropyl radical) + NC(=O)c1cc2cc[c]cc2o1", "bond_dissociation_enthalpy_kj_per_mol": 424}
{"bond": "C-H", "radicals_formed": "[CH2]C(C)c1ccc2cc(C(N)=O)oc2c1 + [H] (hydrogen atom)", "bond_dissociation_enthalpy_kj_per_mol": 425}
{"bond": "C-C", "radicals_formed": "CC(C)c1ccc2c[c]oc2c1 + N[C]=O", "bond_dissociation_enthalpy_kj_per_mol": 459}
{"bond": "C-H", "radicals_formed": "CC(C)c1[c]cc2cc(C(N)=O)oc2c1 + [H] (hydrogen atom)", "bond_dissociation_enthalpy_kj_per_mol": 471}
{"bond": "N-H", "radicals_formed": "CC(C)c1ccc2cc(C([NH])=O)oc2c1 + [H] (hydrogen atom)", "bond_dissociation_enthalpy_kj_per_mol": 474}
{"bond": "C-H", "radicals_formed": "CC(C)c1c[c]c2cc(C(N)=O)oc2c1 + [H] (hydrogen atom)", "bond_dissociation_enthalpy_kj_per_mol": 475}
{"bond": "C-H", "radicals_formed": "CC(C)c1[c]c2oc(C(N)=O)cc2cc1 + [H] (hydrogen atom)", "bond_dissociation_enthalpy_kj_per_mol": 479}
{"bond": "C-H", "radicals_formed": "CC(C)c1ccc2[c]c(C(N)=O)oc2c1 + [H] (hydrogen atom)", "bond_dissociation_enthalpy_kj_per_mol": 508}

## CC(=O)Nc1c[nH]c(N(C)C)n1

{"bond": "C-N", "radicals_formed": "C[N]c1nc(NC(C)=O)c[nH]1 + [CH3] (methyl radical)", "bond_dissociation_enthalpy_kj_per_mol": 264}
{"bond": "N-H", "radicals_formed": "CC(=O)NC1=C[N]C(N(C)C)=N1 + [H] (hydrogen atom)", "bond_dissociation_enthalpy_kj_per_mol": 307}
{"bond": "C-N", "radicals_formed": "C[C]=O (acetyl radical) + CN(C)c1nc([NH])c[nH]1", "bond_dissociation_enthalpy_kj_per_mol": 334}
{"bond": "C-C", "radicals_formed": "[CH3] (methyl radical) + CN(C)c1nc(N[C]=O)c[nH]1", "bond_dissociation_enthalpy_kj_per_mol": 372}
{"bond": "C-H", "radicals_formed": "[CH2]N(C)c1nc(NC(C)=O)c[nH]1 + [H] (hydrogen atom)", "bond_dissociation_enthalpy_kj_per_mol": 381}
{"bond": "N-H", "radicals_formed": "CC(=O)[N]c1c[nH]c(N(C)C)n1 + [H] (hydrogen atom)", "bond_dissociation_enthalpy_kj_per_mol": 384}
{"bond": "C-H", "radicals_formed": "[CH2]C(=O)Nc1c[nH]c(N(C)C)n1 + [H] (hydrogen atom)", "bond_dissociation_enthalpy_kj_per_mol": 408}
{"bond": "C-N", "radicals_formed": "CC(=O)Nc1c[nH][c]n1 + C[N]C", "bond_dissociation_enthalpy_kj_per_mol": 431}
{"bond": "C-H", "radicals_formed": "CC(=O)Nc1[c][nH]c(N(C)C)n1 + [H] (hydrogen atom)", "bond_dissociation_enthalpy_kj_per_mol": 472}
{"bond": "C-N", "radicals_formed": "CC([NH])=O + CN(C)c1n[c]c[nH]1", "bond_dissociation_enthalpy_kj_per_mol": 496}

## C#CC1CCC1CCO

{"bond": "C-C", "radicals_formed": "C#CC1CCC1[CH2] + [CH2]O", "bond_dissociation_enthalpy_kj_per_mol": 365}
{"bond": "C-H", "radicals_formed": "C#C[C]1CCC1CCO + [H] (hydrogen atom)", "bond_dissociation_enthalpy_kj_per_mol": 377}
{"bond": "C-C", "radicals_formed": "C#CC1[CH]CC1 + [CH2]CO", "bond_dissociation_enthalpy_kj_per_mol": 393}
{"bond": "C-O", "radicals_formed": "C#CC1CCC1C[CH2] + [OH] (hydroxyl radical)", "bond_dissociation_enthalpy_kj_per_mol": 400}
{"bond": "C-H", "radicals_formed": "C#CC1CCC1C[CH]O + [H] (hydrogen atom)", "bond_dissociation_enthalpy_kj_per_mol": 404}
{"bond": "C-H", "radicals_formed": "C#CC1CCC1[CH]CO + [H] (hydrogen atom)", "bond_dissociation_enthalpy_kj_per_mol": 414}
{"bond": "C-H", "radicals_formed": "C#CC1CC[C]1CCO + [H] (hydrogen atom)", "bond_dissociation_enthalpy_kj_per_mol": 416}
{"bond": "C-H", "radicals_formed": "C#CC1[CH]CC1CCO + [H] (hydrogen atom)", "bond_dissociation_enthalpy_kj_per_mol": 426}
{"bond": "C-H", "radicals_formed": "C#CC1C[CH]C1CCO + [H] (hydrogen atom)", "bond_dissociation_enthalpy_kj_per_mol": 427}
{"bond": "O-H", "radicals_formed": "C#CC1CCC1CC[O] + [H] (hydrogen atom)", "bond_dissociation_enthalpy_kj_per_mol": 445}
{"bond": "C-C", "radicals_formed": "[C]#C + OCCC1[CH]CC1", "bond_dissociation_enthalpy_kj_per_mol": 541}
{"bond": "C-H", "radicals_formed": "[C]#CC1CCC1CCO + [H] (hydrogen atom)", "bond_dissociation_enthalpy_kj_per_mol": 556}

## CC(C)CSSCS(C)(=O)=O

{"bond": "C-S", "radicals_formed": "CC(C)CS[S] + [CH2]S(C)(=O)=O", "bond_dissociation_enthalpy_kj_per_mol": 256}
{"bond": "C-S", "radicals_formed": "[CH2]C(C)C + CS(=O)(=O)CS[S]", "bond_dissociation_enthalpy_kj_per_mol": 264}
{"bond": "C-S", "radicals_formed": "[CH2]SSCC(C)C + C[S](=O)=O", "bond_dissociation_enthalpy_kj_per_mol": 275}
{"bond": "S-S", "radicals_formed": "CC(C)C[S] + CS(=O)(=O)C[S]", "bond_dissociation_enthalpy_kj_per_mol": 283}
{"bond": "C-S", "radicals_formed": "CC(C)CSSC[S](=O)=O + [CH3] (methyl radical)", "bond_dissociation_enthalpy_kj_per_mol": 303}
{"bond": "C-C", "radicals_formed": "C[CH]C (isopropyl radical) + [CH2]SSCS(C)(=O)=O", "bond_dissociation_enthalpy_kj_per_mol": 354}
{"bond": "C-C", "radicals_formed": "[CH3] (methyl radical) + C[CH]CSSCS(C)(=O)=O", "bond_dissociation_enthalpy_kj_per_mol": 365}
{"bond": "C-H", "radicals_formed": "CC(C)CSS[CH]S(C)(=O)=O + [H] (hydrogen atom)", "bond_dissociation_enthalpy_kj_per_mol": 396}
{"bond": "C-H", "radicals_formed": "C[C](C)CSSCS(C)(=O)=O + [H] (hydrogen atom)", "bond_dissociation_enthalpy_kj_per_mol": 396}
{"bond": "C-H", "radicals_formed": "CC(C)[CH]SSCS(C)(=O)=O + [H] (hydrogen atom)", "bond_dissociation_enthalpy_kj_per_mol": 399}
{"bond": "C-H", "radicals_formed": "[CH2]C(C)CSSCS(C)(=O)=O + [H] (hydrogen atom)", "bond_dissociation_enthalpy_kj_per_mol": 426}
{"bond": "C-H", "radicals_formed": "[CH2]S(=O)(=O)CSSCC(C)C + [H] (hydrogen atom)", "bond_dissociation_enthalpy_kj_per_mol": 439}